**Bonds broken and formed, computed (gas phase, 298.15 K, bond dissociation enthalpies in kcal/mol, from a machine-learned potential, ±0.5 kcal/mol)**

CCNC(=O)CCO + hydrogen sulfide, S → CCNS + O=CCCO: ΔH 35.1 kcal/mol
  broken: N-C in CCNC(=O)CCO 98.4, S-H in hydrogen sulfide, S 90.9
  formed: N-S in CCNS 64.2, C-H in O=CCCO 90.0